Computed bonds broken and formed (gas phase, 298.15 K, bond dissociation enthalpies in kJ/mol, from a machine-learned potential, ±2 kJ/mol)

CC(CCF)C(C)(C)C + BrBr → CC(Br)C(C)(C)C + FCCBr; broken C-C in CC(CCF)C(C)(C)C 362.3, Br-Br in BrBr 192.5; formed C-Br in CC(Br)C(C)(C)C 297.4, C-Br in FCCBr 292.8; ΔH 554.8 - 590.2 = -35.4 kJ/mol

CC(CS)C1CC1 + Br → CBr + SCCC1CC1; broken C-C in CC(CS)C1CC1 357.6, Br-H in Br 364.7; formed C-Br in CBr 293.5, C-H in SCCC1CC1 399.9; ΔH 722.3 - 693.4 = 28.9 kJ/mol

O=Cc1cnccc1O + CCl → COc1ccncc1C=O + Cl; broken O-H in O=Cc1cnccc1O 430.1, C-Cl in CCl 349.7; formed O-C in COc1ccncc1C=O 302.9, H-Cl in Cl 431.1; ΔH 779.8 - 734.0 = 45.8 kJ/mol